A distorted molecule: computed positions (Å), displacements from the relaxed shape (Å), forces (eV/Å, ±0.009) and work on the way back, half of force times distance (eV); atoms in the order of the SMILES, hydrogens last

C=C(CO/C=C/C)C1CCC1

atom x y z dx dy dz Fx Fy Fz work
C1 -2.37 -1.19 -0.12 0.01 0.13 -0.12 -3.58 -5.76 4.21 0.64
C2 -1.22 -0.62 -0.28 0.05 -0.01 -0.07 0.33 -4.00 8.23 0.26
C3 -0.04 -0.82 0.85 0.08 -0.11 0.12 -0.74 11.32 -10.53 1.28
O4 1.05 -0.95 0.05 -0.01 0.04 0.07 -6.55 -1.20 -5.55 0.19
C5 2.12 -1.04 0.59 -0.09 0.00 -0.10 6.81 -0.19 4.81 0.55
C6 2.32 -0.80 1.87 -0.06 0.09 -0.14 2.54 -0.45 7.28 0.61
C7 3.82 -0.99 2.71 0.09 -0.02 0.06 -3.54 -0.65 -6.30 0.34
C8 -1.07 0.30 -1.17 0.04 -0.05 0.17 0.79 7.21 -10.71 1.07
C9 -0.93 1.85 -1.09 -0.10 0.01 -0.08 7.38 0.02 4.70 0.56
C10 -1.65 2.22 -2.23 0.01 0.02 0.04 -1.59 -1.97 -1.27 0.05
C11 -2.32 0.87 -2.19 0.00 0.07 -0.01 -0.96 -2.82 1.14 0.10
H12 -2.47 -2.05 1.02 -0.02 -0.03 0.19 0.32 2.45 -3.53 0.38
H13 -3.32 -1.38 -0.73 -0.08 -0.15 -0.08 1.72 1.10 0.61 0.18
H14 -0.25 -1.42 1.46 0.03 0.07 -0.02 -2.46 -9.37 8.29 0.45
H15 0.11 0.16 1.34 0.08 -0.09 0.08 -0.48 0.00 0.26 0.01
H16 2.94 -1.33 0.04 -0.11 -0.09 0.01 1.28 -0.15 -1.41 0.07
H17 1.60 -0.77 2.81 0.07 -0.07 0.16 0.60 0.32 -2.78 0.21
H18 4.02 -0.15 3.22 0.04 -0.10 0.05 1.07 3.26 1.27 0.11
H19 4.46 -1.30 1.90 -0.04 -0.14 -0.01 0.86 0.34 0.29 0.04
H20 3.70 -1.74 3.37 -0.07 0.04 -0.01 -0.53 -2.81 2.15 0.05
H21 -0.35 -0.01 -1.93 -0.04 0.00 0.07 0.58 -0.01 -0.09 0.01
H22 0.23 2.29 -0.96 0.03 0.12 0.00 -2.46 -1.25 -0.74 0.11
H23 -1.21 2.10 -0.10 0.15 -0.03 0.00 -1.60 0.92 1.00 0.13
H24 -1.11 2.34 -3.09 -0.09 0.06 0.05 1.90 0.10 -2.10 0.14
H25 -2.29 3.00 -2.21 0.02 -0.07 0.00 -2.19 2.68 0.46 0.12
H26 -2.66 0.27 -3.08 -0.13 -0.01 0.03 0.71 0.62 0.57 0.04
H27 -3.15 0.87 -1.49 0.07 0.03 0.08 -0.21 0.29 -0.25 0.01

Sum of the work: 7.71 eV. Energy above the relaxed shape: 7.64 eV